Geometry, computed (isolated molecules, Å, at the energy minimum)

**CC(C)(C)[C@@]1(S)[C@@H](Cl)[C@@](N)(O)O[C@]1(S)OC(F)(F)F, C9H15ClF3NO3S2**

Rotational constants (GHz): 0.403, 0.277, 0.242

34
CC(C)(C)[C@@]1(S)[C@@H](Cl)[C@@](N)(O)O[C@]1(S)OC(F)(F)F
H 2.1987 -0.9711 -2.1920
H -2.1763 -1.2544 0.1721
H 1.1323 2.1942 1.0636
O 0.8815 -1.8530 -0.2664
H 0.6172 -0.1589 2.4108
C -0.4108 0.0384 0.2220
C 3.0917 -0.8000 0.8062
C 0.0633 2.3446 1.2051
H -0.4368 -4.2006 -0.1373
F 3.9912 -0.0124 1.3752
O 1.9952 -0.0372 0.5831
H -0.2440 -2.0389 -2.5533
Cl -2.1154 -0.5009 -1.9977
H -0.6933 -3.1511 1.1151
H -0.9509 3.2507 -1.1225
H -2.4911 1.2848 1.4748
C 0.9716 -0.4781 -0.2971
C -2.2468 1.7473 0.5200
O -0.4085 -2.7723 -1.9496
F 3.6206 -1.3084 -0.3024
C -1.3421 -0.9933 -0.4700
C -0.4563 -2.2824 -0.6706
H -2.8986 1.3400 -0.2500
F 2.8494 -1.8069 1.6374
H 0.5663 2.4054 -1.3442
N -0.9012 -3.3485 0.1458
H -0.9279 1.7435 -2.0262
H -0.2005 2.0770 2.2255
C -0.7641 1.5667 0.1716
C -0.4988 2.2597 -1.1748
H -2.4548 2.8140 0.6034
H -0.1459 3.4065 1.0753
S -0.5767 -0.5645 1.9728
S 1.3620 0.0598 -2.0257

**CC(C)(C)[C@@]1(S)CCC[C@@H](C(N)=O)CC1, C12H23NOS**

Rotational constants (GHz): 0.956, 0.312, 0.286

38
CC(C)(C)[C@@]1(S)CCC[C@@H](C(N)=O)CC1
C -0.8447 -0.7003 -0.5150
O 2.6332 2.6558 1.5076
C 1.5970 1.7543 -0.4575
C 2.6867 2.4873 0.3035
H 1.8678 1.7009 -1.5175
C 1.5076 0.3253 0.0862
H -1.7345 2.6162 -0.9313
H 4.4579 3.4541 0.0183
H -1.2405 0.8387 0.9442
H 0.8065 -0.2965 -1.8329
H 0.1326 2.7281 0.7483
C -2.6693 -1.7307 0.9555
H 2.5208 -0.0807 0.1388
H -1.0641 -3.9265 0.8412
C -0.9352 1.8737 -0.9122
C -1.4360 0.6641 -0.1165
N 3.7366 2.9284 -0.4405
C -0.3501 -1.6238 1.8231
H -0.6772 -2.3531 2.5650
H -2.9039 -2.5783 1.6006
H 1.1482 0.3691 1.1118
H -0.7600 1.5919 -1.9531
C -1.1932 -1.8001 0.5538
H -1.6255 -3.4781 -0.7670
C 0.2977 2.5450 -0.3160
H 0.4351 3.5230 -0.7843
H 1.0861 -1.6176 -0.7400
C -0.9293 -3.2141 0.0266
H -3.3179 -1.7814 0.0816
H 0.0872 -3.3386 -0.3475
H 3.7466 2.8450 -1.4375
C 0.6709 -0.6112 -0.7970
H -2.8997 -0.8226 1.5111
H -0.8659 -2.0389 -2.5274
H 0.7092 -1.7979 1.6364
H -2.5204 0.6003 -0.2145
S -1.6962 -1.0755 -2.1124
H -0.4640 -0.6352 2.2665

**CC(C)(C)[C@@]1(S)CCCc2sccc21, C12H18S2**

Rotational constants (GHz): 0.828, 0.463, 0.412

32
CC(C)(C)[C@@]1(S)CCCc2sccc21
H -0.6323 0.2569 2.9259
H 2.2482 -1.8801 -2.1748
H -1.5358 1.3297 1.8371
H 0.0106 -1.7532 -1.1407
C -0.9830 -0.5901 0.9460
C 0.2181 2.3526 0.2283
C 0.8843 -1.4025 -0.5890
H -0.2522 -2.2366 2.1671
C 0.4464 -0.2645 0.3646
H 2.1650 0.4436 -3.2006
H -2.3192 -0.0685 2.5393
H -2.0808 0.6503 -0.4686
H 0.1919 4.4281 -0.4835
S 0.8614 2.8184 -2.1933
H 1.6073 0.9718 2.0991
H -3.0209 -0.6585 0.2526
H 1.2323 -2.2451 0.0097
C 0.8921 1.1874 -1.6573
C -1.3758 0.2958 2.1313
C 0.5086 1.0713 -0.3455
H -0.9395 -2.7581 0.6214
C 1.3968 0.0749 -2.5203
H -1.8619 -1.0104 -1.0217
H 2.8323 -0.6265 -1.0809
C -2.0414 -0.3894 -0.1449
H 0.5914 -0.3355 -3.1364
S 1.7441 -0.2910 1.6833
C 1.9490 -1.0041 -1.5986
C 0.3551 3.3782 -0.6576
H -0.0588 2.5168 1.2567
C -1.0360 -2.0415 1.4347
H -1.9973 -2.2200 1.9165

**CC(C)(C)[C@@]1(S[C@@H](Br)c2ccccc2O)[C@@H]([N+](=O)[O-])N1C(N)=O, C14H18BrN3O4S**

Rotational constants (GHz): 0.254, 0.194, 0.156

41
CC(C)(C)[C@@]1(S[C@@H](Br)c2ccccc2O)[C@@H]([N+](=O)[O-])N1C(N)=O
N 2.3759 0.2466 0.4045
C -1.2461 -1.1176 1.6972
C -0.5857 1.2108 -2.9507
H -0.5017 5.0195 0.1151
H -0.0646 -4.8009 1.9128
H -1.2486 -1.1829 -1.8286
H 1.7484 0.2427 -3.5169
H -2.6810 -1.8262 0.2852
H -0.4900 0.8081 -3.9587
C 1.0625 0.9356 0.5140
H -1.9472 -4.1856 0.4131
O 0.3930 -0.4979 3.2848
C -1.4556 -3.4309 1.0089
C -0.2024 -1.4822 2.5468
C 0.0553 0.9437 -0.5730
H 0.2014 4.2118 -1.2516
H 2.1450 1.4460 -2.2850
C 0.2634 0.3777 -1.9870
C 0.2221 -2.8063 2.6203
H 2.3481 -0.2834 -1.9587
O 0.1498 3.1846 1.7212
O 3.3724 0.9185 0.2319
H -1.6424 1.1953 -2.6839
H 0.0357 -1.5036 -3.0001
Br -3.5412 0.5179 2.1738
N -0.0992 4.1995 -0.2968
S -1.6873 0.9898 -0.0819
H 1.0472 -3.0666 3.2712
O 2.3408 -0.9674 0.5566
C -1.6778 0.3100 1.6047
H 1.1072 -0.8817 3.7991
C -0.4019 -3.7761 1.8532
H -0.2452 2.2475 -2.9679
N 0.9000 2.1363 -0.2197
C 0.2880 3.1992 0.5187
C 1.7207 0.4580 -2.4489
H -1.1285 0.9636 2.2718
H 0.3556 -1.6685 -1.2679
C -1.8656 -2.1110 0.9370
C -0.1814 -1.0852 -2.0167
H 0.7608 0.9114 1.5520

**CC(C)(C)[C@@]1(S[C@H](Br)c2ccccc2O)[C@H]([N+](=O)[O-])N1C(N)=O, C14H18BrN3O4S**

Rotational constants (GHz): 0.255, 0.194, 0.164

41
CC(C)(C)[C@@]1(S[C@H](Br)c2ccccc2O)[C@H]([N+](=O)[O-])N1C(N)=O
H 2.8838 1.9739 1.8457
C 0.6590 2.1358 -0.3067
Br -2.8809 0.2008 3.1502
H 1.4024 -1.4835 1.7699
H -3.6515 -1.1378 -2.4884
H 1.6195 -1.7336 0.0300
H 0.1796 -1.3867 -2.9106
H -1.9160 -3.9716 0.2389
O -1.4359 3.1497 -0.0362
O 0.7191 1.0524 -2.8945
H -2.3105 1.4635 1.1356
H 3.3185 1.5665 -0.6182
O 0.3495 4.2159 0.5780
C 3.0900 0.5099 -0.4868
H 3.8276 0.4947 2.0623
H -2.4430 1.5703 -0.7976
C -2.8505 -2.6819 -1.2136
C -2.7931 -0.3207 -0.7185
C -2.1687 -2.9555 -0.0264
C -1.8444 -1.9115 0.8257
N -0.2243 3.2533 0.1090
C -3.1557 -1.3756 -1.5583
C 2.0340 -1.2531 0.9146
O -3.0744 0.9302 -1.1551
C -2.1695 -0.5903 0.5067
N 0.0274 0.9447 -0.7072
S -0.2073 0.7394 2.0624
C 0.3527 0.3687 -1.9685
H 2.6939 0.1164 -1.4200
H 4.0337 0.0003 -0.2943
H -3.1300 -3.4884 -1.8768
H 1.5014 2.5276 -0.8556
H 2.2673 0.6612 2.8594
C 2.1702 0.2580 0.7104
H -1.3505 -2.1073 1.7687
N 0.1807 -0.9741 -1.9946
C -1.9110 0.5180 1.4736
H 3.0230 -1.6747 1.0959
C 2.8184 0.8899 1.9477
H -0.4157 -1.3996 -1.3019
C 0.7813 0.9048 0.5450

**CC(C)(C)[C@@]1(Sc2cnnc(CO)c2)CCCN[C@@H]([N+](=O)[O-])C1, C15H24N4O3S**

Rotational constants (GHz): 0.336, 0.191, 0.143

47
CC(C)(C)[C@@]1(Sc2cnnc(CO)c2)CCCN[C@@H]([N+](=O)[O-])C1
C -0.5186 -1.7902 1.7992
H -0.8510 -1.8153 -3.2319
H 2.3593 0.3364 -0.4934
H -1.5501 1.8670 -1.1339
C 1.3117 -1.5253 -0.0046
H -1.8514 0.8291 1.5937
H -2.0910 3.7413 -3.0983
H 1.3288 -0.2590 -1.7980
C -1.1692 -0.0893 -1.9597
S -1.4890 -1.0435 -0.5041
H 0.2239 1.3842 3.5648
H 1.1767 0.6579 1.5182
O -0.7765 3.8316 -4.6760
H -0.3899 3.8535 -2.6635
H -0.7534 -0.2339 4.9020
N -0.6998 -0.1033 -4.3233
H -1.9937 -0.5173 3.6961
H 0.3095 1.1276 0.0760
C 1.0484 -2.8402 -0.7416
C -0.9337 -0.2856 3.8290
C -0.8602 1.1687 1.8873
H 2.5717 -0.9358 1.6963
H 0.4596 -2.6871 -1.6419
C -1.0303 1.9066 -3.2334
C 1.9876 -0.5608 -0.9871
N -0.6962 1.0509 3.3047
C 2.3331 -1.8195 1.1046
H -1.6133 -1.7883 1.7905
O -1.6487 3.0652 0.7566
C -0.8990 -0.7362 -3.1796
H 3.2600 -2.1571 0.6408
H 1.9963 -2.6070 1.7773
N -0.8392 2.6480 1.5730
N -0.7444 1.2340 -4.3369
C -0.0022 -0.9217 0.6180
C -1.2775 1.2824 -2.0028
C -0.0937 -1.4057 3.2204
H -0.6441 3.0289 -5.1986
H 2.0041 -3.2770 -1.0334
H -0.2330 -2.8213 1.6016
H 0.9623 -1.1393 3.2731
O 0.0263 3.3152 2.1105
H 0.5262 -3.5688 -0.1228
H 2.8458 -1.0630 -1.4338
C 0.2236 0.5481 0.9958
C -1.0870 3.4063 -3.3780
H -0.2191 -2.2919 3.8469